Calculated bond dissociation enthalpies (gas phase, 298.15 K, ±2 kJ/mol):

C=CC1CCC(=O)C(Cc2ccccc2)C1:

bond	radicals formed	bond dissociation enthalpy (kJ/mol)
C-C	[CH]=C + O=C1CC[CH]CC1Cc1ccccc1	418
C-C	C=CC1C[CH]C(=O)CC1 + [CH2]c1ccccc1	292
C-C	[CH2]C1CC(C=C)CCC1=O + [c]1ccccc1	439
C-H	[CH]=CC1CCC(=O)C(Cc2ccccc2)C1 + [H]	464
C-H	C=[C]C1CCC(=O)C(Cc2ccccc2)C1 + [H]	452
C-H	C=C[C]1CCC(=O)C(Cc2ccccc2)C1 + [H]	350
C-H	C=CC1[CH]CC(=O)C(Cc2ccccc2)C1 + [H]	415
C-H	C=CC1C[CH]C(=O)C(Cc2ccccc2)C1 + [H]	384
C-H	C=CC1CCC(=O)[C](Cc2ccccc2)C1 + [H]	366
C-H	C=CC1CCC(=O)C([CH]c2ccccc2)C1 + [H]	373
C-H	C=CC1CCC(=O)C(Cc2[c]cccc2)C1 + [H]	471
C-H	C=CC1CCC(=O)C(Cc2c[c]ccc2)C1 + [H]	471
C-H	C=CC1CCC(=O)C(Cc2cc[c]cc2)C1 + [H]	472
C-H	C=CC1[CH]C(Cc2ccccc2)C(=O)CC1 + [H]	416

C=CC1CCC(=O)C(Cl)C1:

bond	radicals formed	bond dissociation enthalpy (kJ/mol)
C-C	[CH]=C + O=C1CC[CH]CC1Cl	420
C-Cl	C=CC1C[CH]C(=O)CC1 + [Cl]	314
C-H	[CH]=CC1CCC(=O)C(Cl)C1 + [H]	467
C-H	C=[C]C1CCC(=O)C(Cl)C1 + [H]	453
C-H	C=C[C]1CCC(=O)C(Cl)C1 + [H]	353
C-H	C=CC1[CH]CC(=O)C(Cl)C1 + [H]	415
C-H	C=CC1C[CH]C(=O)C(Cl)C1 + [H]	385
C-H	C=CC1CCC(=O)[C](Cl)C1 + [H]	370
C-H	C=CC1[CH]C(Cl)C(=O)CC1 + [H]	410

C=CC1CCC(=O)C(N(C)C)C1:

bond	radicals formed	bond dissociation enthalpy (kJ/mol)
C-C	[CH]=C + CN(C)C1C[CH]CCC1=O	420
C-N	C=CC1C[CH]C(=O)CC1 + C[N]C	294
C-N	C=CC1CCC(=O)C([N]C)C1 + [CH3]	324
C-H	[CH]=CC1CCC(=O)C(N(C)C)C1 + [H]	465
C-H	C=[C]C1CCC(=O)C(N(C)C)C1 + [H]	452
C-H	C=C[C]1CCC(=O)C(N(C)C)C1 + [H]	352
C-H	C=CC1[CH]CC(=O)C(N(C)C)C1 + [H]	414
C-H	C=CC1C[CH]C(=O)C(N(C)C)C1 + [H]	388
C-H	C=CC1CCC(=O)[C](N(C)C)C1 + [H]	333
C-H	[CH2]N(C)C1CC(C=C)CCC1=O + [H]	390
C-H	C=CC1[CH]C(N(C)C)C(=O)CC1 + [H]	412

C=CC1CCC(=O)C(N)C1:

bond	radicals formed	bond dissociation enthalpy (kJ/mol)
C-C	[CH]=C + NC1C[CH]CCC1=O	417
C-N	C=CC1C[CH]C(=O)CC1 + [NH2]	331
C-H	[CH]=CC1CCC(=O)C(N)C1 + [H]	465
C-H	C=[C]C1CCC(=O)C(N)C1 + [H]	453
C-H	C=C[C]1CCC(=O)C(N)C1 + [H]	351
C-H	C=CC1[CH]CC(=O)C(N)C1 + [H]	415
C-H	C=CC1C[CH]C(=O)C(N)C1 + [H]	385
C-H	C=CC1CCC(=O)[C](N)C1 + [H]	314
N-H	C=CC1CCC(=O)C([NH])C1 + [H]	422
C-H	C=CC1[CH]C(N)C(=O)CC1 + [H]	418

C=CC1CCC(=O)C(SC)C1:

bond	radicals formed	bond dissociation enthalpy (kJ/mol)
C-C	[CH]=C + CSC1C[CH]CCC1=O	419
C-S	C=CC1C[CH]C(=O)CC1 + C[S]	273
C-S	C=CC1CCC(=O)C([S])C1 + [CH3]	315
C-H	[CH]=CC1CCC(=O)C(SC)C1 + [H]	467
C-H	C=[C]C1CCC(=O)C(SC)C1 + [H]	453
C-H	C=C[C]1CCC(=O)C(SC)C1 + [H]	352
C-H	C=CC1[CH]CC(=O)C(SC)C1 + [H]	414
C-H	C=CC1C[CH]C(=O)C(SC)C1 + [H]	383
C-H	C=CC1CCC(=O)[C](SC)C1 + [H]	350
C-H	[CH2]SC1CC(C=C)CCC1=O + [H]	395
C-H	C=CC1[CH]C(SC)C(=O)CC1 + [H]	410

C=CC1CCC(=O)C([N+](=O)[O-])C1:

bond	radicals formed	bond dissociation enthalpy (kJ/mol)
C-C	[CH]=C + O=C1CC[CH]CC1[N+](=O)[O-]	418
C-H	[CH]=CC1CCC(=O)C([N+](=O)[O-])C1 + [H]	465
C-H	C=[C]C1CCC(=O)C([N+](=O)[O-])C1 + [H]	455
C-H	C=C[C]1CCC(=O)C([N+](=O)[O-])C1 + [H]	352
C-H	C=CC1[CH]CC(=O)C([N+](=O)[O-])C1 + [H]	416
C-H	C=CC1C[CH]C(=O)C([N+](=O)[O-])C1 + [H]	384
C-H	C=CC1CCC(=O)[C]([N+](=O)[O-])C1 + [H]	393
C-H	C=CC1[CH]C([N+](=O)[O-])C(=O)CC1 + [H]	420
C-N	C=CC1C[CH]C(=O)CC1 + O=[N+][O-]	209

C=CC1CCC(=O)C(c2ccccc2)C1:

bond	radicals formed	bond dissociation enthalpy (kJ/mol)
C-C	[CH]=C + O=C1CC[CH]CC1c1ccccc1	418
C-C	C=CC1C[CH]C(=O)CC1 + [c]1ccccc1	388
C-H	[CH]=CC1CCC(=O)C(c2ccccc2)C1 + [H]	465
C-H	C=[C]C1CCC(=O)C(c2ccccc2)C1 + [H]	452
C-H	C=C[C]1CCC(=O)C(c2ccccc2)C1 + [H]	351
C-H	C=CC1[CH]CC(=O)C(c2ccccc2)C1 + [H]	415
C-H	C=CC1C[CH]C(=O)C(c2ccccc2)C1 + [H]	384
C-H	C=CC1CCC(=O)[C](c2ccccc2)C1 + [H]	349
C-H	C=CC1CCC(=O)C(c2[c]cccc2)C1 + [H]	467
C-H	C=CC1CCC(=O)C(c2c[c]ccc2)C1 + [H]	472
C-H	C=CC1CCC(=O)C(c2cc[c]cc2)C1 + [H]	472
C-H	C=CC1[CH]C(c2ccccc2)C(=O)CC1 + [H]	414

C=CC1CCC(=O)CC1:

bond	radicals formed	bond dissociation enthalpy (kJ/mol)
C-C	[CH]=C + O=C1CC[CH]CC1	418
C-H	[CH]=CC1CCC(=O)CC1 + [H]	465
C-H	C=[C]C1CCC(=O)CC1 + [H]	453
C-H	C=C[C]1CCC(=O)CC1 + [H]	352
C-H	C=CC1[CH]CC(=O)CC1 + [H]	414
C-H	C=CC1C[CH]C(=O)CC1 + [H]	382